**Calculated geometry and vibrations of C[Si](C)(C)/C(=C/[SiH3])C1CC1, C8H18Si2 (isolated molecules, Å, at the energy minimum)**

Frequencies (harmonic, cm-1): 25, 69, 93, 119, 144, 163, 169, 178, 184, 189, 195, 210, 218, 240, 277, 303, 386, 528, 592, 635, 658, 678, 699, 700, 727, 756, 765, 772, 803, 829, 850, 858, 866, 872, 901, 943, 948, 969, 976, 1043, 1056, 1089, 1126, 1131, 1206, 1223, 1284, 1285, 1292, 1301, 1402, 1458, 1462, 1463, 1469, 1470, 1471, 1480, 1511, 1600, 2233, 2243, 2258, 3025, 3026, 3027, 3104, 3106, 3107, 3109, 3111, 3114, 3118, 3134, 3143, 3148, 3229, 3242
Zero-point energy: 145.5 kcal/mol
Entropy at 298.15 K (vibrations below 60 cm^-1 counted as 60): 503.2 J/(mol K)
Rotational constants (GHz): 1.242, 0.660, 0.512

28
C8H18Si2
C 1.716 -2.274 0.602
H 0.801 -0.892 3.437
C 1.015 0.169 -1.456
C -1.540 1.990 -1.180
Si 1.201 1.437 -2.812
C -0.680 1.395 -0.101
C 0.247 0.248 -0.350
C 0.741 -0.179 2.613
H -1.566 -2.429 0.244
Si 0.361 -1.054 1.005
H 1.809 -3.005 1.407
C -1.258 -1.974 1.186
H -2.058 -1.314 1.521
H 2.542 1.255 -3.405
H -1.153 -2.772 1.924
H 1.096 2.819 -2.306
C -2.172 1.173 -0.089
H 0.207 1.254 -3.891
H 2.682 -1.781 0.486
H -1.504 1.540 -2.161
H -2.524 0.189 -0.361
H -0.328 2.093 0.651
H -2.760 1.679 0.661
H 1.504 -2.822 -0.317
H 1.660 -0.703 -1.548
H -1.691 3.059 -1.177
H 1.691 0.354 2.559
H -0.038 0.545 2.858